## Calculated reaction enthalpies from bond strengths (isolated molecules, 298.15 K, bond dissociation enthalpies in kcal/mol, ±0.5 kcal/mol)

CSC=CC(O)C1CO1 + chlorine, ClCl -> CSC=CC(O)Cl + chlorooxirane, ClC1CO1: ΔH -20.2 kcal/mol
  broken: C-C in CSC=CC(O)C1CO1 77.6, Cl-Cl in chlorine, ClCl 57.8
  formed: C-Cl in CSC=CC(O)Cl 66.4, C-Cl in chlorooxirane, ClC1CO1 89.2